## Enthalpies of isomers of C8H14O4 (calculated, isolated molecules, 298.15 K, from a machine-learned potential, ±0.2 kcal/mol)

isomer: ΔH relative to the lowest isomer listed (kcal/mol)
C=C(C)C[C@H](O)[C@H](O)CC(=O)O: 0.0
C=C(C)C[C@H](O)[C@@H](O)CC(=O)O: 0.6